Computed conformers (gas phase, atoms numbered as in the SMILES, hydrogens last, ±0.004 eV)

**C=C/C=C\C=C\F**

conformer	shape	relative energy (eV)
1	C1-C2-C3-C4 -180°; C3-C4-C5-C6 180°	0.000
2	C1-C2-C3-C4 174°; C3-C4-C5-C6 -44°	0.128
3	C1-C2-C3-C4 45°; C3-C4-C5-C6 49°	0.341

**CC(=O)CC(=O)CCCl**

conformer	shape	relative energy (eV)
1	C1-C2-C4-C5 89°; C2-C4-C5-O6 -89°; C4-C5-C7-C8 -171°; C5-C7-C8-Cl9 -179°	0.000
2	C1-C2-C4-C5 81°; C2-C4-C5-O6 -105°; C4-C5-C7-C8 -150°; C5-C7-C8-Cl9 69°	0.001
3	C1-C2-C4-C5 168°; C2-C4-C5-O6 -100°; C4-C5-C7-C8 -172°; C5-C7-C8-Cl9 -178°	0.022
4	C1-C2-C4-C5 172°; C2-C4-C5-O6 -116°; C4-C5-C7-C8 123°; C5-C7-C8-Cl9 -66°	0.023
5	C1-C2-C4-C5 172°; C2-C4-C5-O6 -115°; C4-C5-C7-C8 144°; C5-C7-C8-Cl9 -71°	0.025